Relaxed molecules, calculated positions (Å). Atoms in the order of the SMILES, hydrogens last

atom x y z
C1 3.965 0.595 0.327
C2 2.810 -0.038 0.088
C3 1.527 0.633 0.003
C4 0.376 -0.003 -0.259
C5 -0.918 0.692 -0.362
C6 -1.989 0.203 -1.305
C7 -2.207 0.106 0.172
C8 -2.249 -1.221 0.848
F9 -1.632 -2.189 0.155
F10 -3.517 -1.621 1.026
F11 -1.682 -1.184 2.059
H12 4.900 0.060 0.383
H13 3.993 1.667 0.472
H14 2.809 -1.113 -0.055
H15 1.521 1.707 0.160
H16 0.389 -1.075 -0.416
H17 -0.854 1.766 -0.243
H18 -1.784 -0.718 -1.829
H19 -2.565 0.932 -1.852
H20 -2.894 0.802 0.632

Bonds of each atom but hydrogen, with their lengths:
C1: C2 1.339, H12 1.079, H13 1.082
C2: C1 1.339, C3 1.450, H14 1.084
C3: C2 1.450, C4 1.341, H15 1.085
C4: C3 1.341, C5 1.472, H16 1.084
C5: C4 1.472, C6 1.508, C7 1.513, H17 1.082
C6: C5 1.508, C7 1.496, H18 1.079, H19 1.078
C7: C5 1.513, C6 1.496, C8 1.490, H20 1.081
C8: C7 1.490, F9 1.341, F10 1.341, F11 1.338
F9: C8 1.341
F10: C8 1.341
F11: C8 1.338

Double bonds: C1=C2, C3=C4

SMILES: C=C/C=C/[C@H]1C[C@H]1C(F)(F)F


atom x y z
C1 1.524 -1.476 2.284
C2 1.138 -0.461 1.507
C3 2.106 0.261 0.615
C4 -0.296 0.001 1.432
B5 -0.961 -0.551 0.103
N6 -1.148 0.192 -1.060
C7 -0.805 1.590 -1.238
C8 -1.727 -0.384 -2.261
H9 0.822 -1.992 2.923
H10 2.552 -1.811 2.296
H11 3.108 -0.154 0.699
H12 2.148 1.321 0.874
H13 1.791 0.201 -0.428
H14 -0.327 1.090 1.510
H15 -0.843 -0.402 2.287
H16 -1.297 -1.698 0.060
H17 -0.368 1.996 -0.333
H18 -0.088 1.705 -2.053
H19 -1.696 2.170 -1.492
H20 -2.630 0.157 -2.549
H21 -1.021 -0.327 -3.093
H22 -1.978 -1.425 -2.082

Bonds of each atom but hydrogen, with their lengths:
C1: C2 1.335, H9 1.080, H10 1.081
C2: C1 1.335, C3 1.501, C4 1.508
C3: C2 1.501, H11 1.088, H12 1.092, H13 1.091
C4: C2 1.508, B5 1.585, H14 1.092, H15 1.092
B5: C4 1.585, N6 1.393, H16 1.196
N6: B5 1.393, C7 1.450, C8 1.452
C7: N6 1.450, H17 1.084, H18 1.092, H19 1.093
C8: N6 1.452, H20 1.091, H21 1.093, H22 1.086

Double bond: C1=C2

SMILES: C=C(C)CBN(C)C


atom x y z
C1 -1.940 1.946 -0.170
C2 -1.439 0.989 0.907
C3 -0.314 1.644 1.704
C4 -2.590 0.639 1.848
C5 -0.957 -0.337 0.276
C6 0.206 -0.160 -0.649
O7 0.162 0.182 -1.799
O8 1.397 -0.388 0.000
C9 2.569 -0.386 -0.745
O10 3.470 0.319 -0.422
C11 2.638 -1.381 -1.879
C12 2.231 -2.780 -1.487
F13 2.518 -3.635 -2.472
F14 0.919 -2.886 -1.242
F15 2.875 -3.193 -0.392
H16 -2.320 2.856 0.294
H17 -2.748 1.497 -0.749
H18 -1.147 2.223 -0.864
H19 -0.688 2.535 2.209
H20 0.515 1.945 1.062
H21 0.080 0.964 2.461
H22 -2.259 -0.035 2.639
H23 -3.406 0.159 1.307
H24 -2.980 1.544 2.316
H25 -1.767 -0.768 -0.312
H26 -0.677 -1.033 1.064
H27 1.987 -1.051 -2.686
H28 3.667 -1.411 -2.224

Bonds of each atom but hydrogen, with their lengths:
C1: C2 1.525, H16 1.090, H17 1.091, H18 1.090
C2: C1 1.525, C3 1.526, C4 1.527, C5 1.546
C3: C2 1.526, H19 1.090, H20 1.091, H21 1.091
C4: C2 1.527, H22 1.091, H23 1.090, H24 1.091
C5: C2 1.546, C6 1.497, H25 1.090, H26 1.088
C6: C5 1.497, O7 1.201, O8 1.375
O7: C6 1.201
O8: C6 1.375, C9 1.389
C9: O8 1.389, O10 1.189, C11 1.510
O10: C9 1.189
C11: C9 1.510, C12 1.509, H27 1.088, H28 1.086
C12: C11 1.509, F13 1.336, F14 1.339, F15 1.336
F13: C12 1.336
F14: C12 1.339
F15: C12 1.336

Double bonds: C6=O7, C9=O10

SMILES: CC(C)(C)CC(=O)OC(=O)CC(F)(F)F


atom x y z
C1 1.349 0.584 -0.673
B2 0.030 0.245 0.090
C3 -0.647 1.257 1.076
C4 -0.651 -1.152 -0.118
O5 0.071 -2.000 -1.007
H6 2.114 -0.149 -0.402
H7 1.203 0.438 -1.746
H8 1.739 1.584 -0.495
H9 0.060 1.513 1.870
H10 -0.854 2.200 0.562
H11 -1.568 0.907 1.541
H12 -0.774 -1.623 0.868
H13 -1.674 -0.972 -0.482
H14 -0.398 -2.830 -1.085

Bonds of each atom but hydrogen, with their lengths:
C1: B2 1.561, H6 1.094, H7 1.093, H8 1.088
B2: C1 1.561, C3 1.567, C4 1.568
C3: B2 1.567, H9 1.094, H10 1.094, H11 1.089
C4: B2 1.568, O5 1.425, H12 1.100, H13 1.101
O5: C4 1.425, H14 0.957

SMILES: CB(C)CO